Calculated effects of one substituent (gas phase, 298.15 K, ±0.5 kcal/mol):

Bond dissociation enthalpy

substituent     molecule                       product                                 bond dissociation enthalpy (kcal/mol)
tert-butyl      CC(C)(C)N1CC(c2ccccc2)CC1=O    CC(C)(C)N1[CH]C(c2ccccc2)CC1=O + [H]    91.8
isopropyl       CC(C)N1CC(c2ccccc2)CC1=O       CC(C)N1[CH]C(c2ccccc2)CC1=O + [H]       91.8
dimethylamino   CN(C)N1CC(c2ccccc2)CC1=O       CN(C)N1[CH]C(c2ccccc2)CC1=O + [H]       92.8
mercapto        O=C1CC(c2ccccc2)CN1S           O=C1CC(c2ccccc2)[CH]N1S + [H]           93.3
hydroxy         O=C1CC(c2ccccc2)CN1O           O=C1CC(c2ccccc2)[CH]N1O + [H]           93.4
vinyl           C=CN1CC(c2ccccc2)CC1=O         C=CN1[CH]C(c2ccccc2)CC1=O + [H]         93.7
bromo           O=C1CC(c2ccccc2)CN1Br          O=C1CC(c2ccccc2)[CH]N1Br + [H]          94.3
ethynyl         C#CN1CC(c2ccccc2)CC1=O         C#CN1[CH]C(c2ccccc2)CC1=O + [H]         94.4
acetyl          CC(=O)N1CC(c2ccccc2)CC1=O      CC(=O)N1[CH]C(c2ccccc2)CC1=O + [H]      94.9
fluoro          O=C1CC(c2ccccc2)CN1F           O=C1CC(c2ccccc2)[CH]N1F + [H]           95.7
methylsulfonyl  CS(=O)(=O)N1CC(c2ccccc2)CC1=O  CS(=O)(=O)N1[CH]C(c2ccccc2)CC1=O + [H]  95.7
carboxy         O=C(O)N1CC(c2ccccc2)CC1=O      O=C(O)N1[CH]C(c2ccccc2)CC1=O + [H]      95.7

substituent    molecule                        product                       bond dissociation enthalpy (kcal/mol)
tert-butyl     CSc1cccc(C(C)(C)C)c1            CSc1c[c]cc(C(C)(C)C)c1 + [H]  111.2
H              methylthiobenzene (CSc1ccccc1)  CSc1c[c]ccc1 + [H]            111.5
methylthio     CSc1cccc(SC)c1                  CSc1c[c]cc(SC)c1 + [H]        112.4
hydroxymethyl  CSc1cccc(CO)c1                  CSc1c[c]cc(CO)c1 + [H]        112.5
chloromethyl   CSc1cccc(CCl)c1                 CSc1c[c]cc(CCl)c1 + [H]       112.6
acetamido      CSc1cccc(NC(C)=O)c1             CSc1c[c]cc(NC(C)=O)c1 + [H]   112.7
carbamoyl      CSc1cccc(C(N)=O)c1              CSc1c[c]cc(C(N)=O)c1 + [H]    112.8
ethynyl        C#Cc1cccc(SC)c1                 C#Cc1c[c]cc(SC)c1 + [H]       112.9
carboxy        CSc1cccc(C(=O)O)c1              CSc1c[c]cc(C(=O)O)c1 + [H]    113.0

Proton affinity

substituent        molecule                   product                        proton affinity (kcal/mol)
fluoromethyl       CP(C)CC(=O)SCCF            CP(C)CC(=O)[SH+]CCF            193.8
H                  CSC(=O)CP(C)C              C[SH+]C(=O)CP(C)C              194.3
tert-butyl         CP(C)CC(=O)SCC(C)(C)C      CP(C)CC(=O)[SH+]CC(C)(C)C      196.7
4-chlorophenyl     CP(C)CC(=O)SCc1ccc(Cl)cc1  CP(C)CC(=O)[SH+]Cc1ccc(Cl)cc1  197.0
dimethylphosphino  CP(C)CSC(=O)CP(C)C         CP(C)C[SH+]C(=O)CP(C)C         198.4
carboxymethyl      CP(C)CC(=O)SCCC(=O)O       CP(C)CC(=O)[SH+]CCC(=O)O       198.7